Distorted molecules, calculated forces (eV/Å, ±0.009) and positions (Å). Atoms in the order of the SMILES, hydrogens last

CC(=O)C[C@H]1NC(=O)[C@@H]1[C@@H]1CO1

Energy above the relaxed shape: 0.459 eV

atom Fx Fy Fz x y z
C1 -0.002 -0.036 -0.524 -1.119 -3.331 -1.688
C2 0.707 2.553 -9.172 -0.830 -2.372 -0.566
O3 -0.777 -2.826 10.155 -0.911 -2.670 0.506
C4 0.081 0.325 -0.426 -0.399 -0.973 -0.959
C5 -0.025 -0.028 -0.072 -0.152 -0.092 0.241
N6 -0.019 -0.039 0.014 0.973 -0.515 1.078
C7 0.015 0.045 -0.002 1.637 0.675 1.018
O8 0.004 -0.008 0.001 2.626 1.098 1.557
C9 0.024 -0.031 0.040 0.614 1.240 0.008
C10 -0.019 0.023 -0.007 -0.095 2.490 0.419
C11 0.013 -0.031 0.012 0.518 3.466 1.320
O12 -0.002 0.009 -0.006 -0.481 2.549 1.791
H13 -0.006 -0.006 0.023 -1.463 -4.278 -1.288
H14 -0.020 -0.021 -0.027 -0.213 -3.486 -2.275
H15 -0.008 -0.035 -0.033 -1.868 -2.911 -2.359
H16 0.024 0.032 0.000 -1.167 -0.539 -1.606
H17 -0.003 0.039 0.005 0.508 -1.056 -1.566
H18 -0.003 0.015 0.010 -1.064 0.053 0.820
H19 0.026 0.013 0.012 1.021 -1.265 1.747
H20 -0.003 -0.004 -0.006 1.027 1.335 -0.996
H21 0.008 -0.001 0.013 -0.862 2.841 -0.266
H22 0.002 0.004 -0.001 0.195 4.497 1.276
H23 -0.019 0.009 -0.009 1.516 3.272 1.692

C=C(/C=C/C(F)F)C1CCC1

Energy above the relaxed shape: 1.538 eV

atom Fx Fy Fz x y z
C1 4.054 1.575 -1.826 2.339 -0.414 -0.259
C2 -3.711 -0.306 0.713 1.185 0.154 -0.107
C3 -4.859 -1.510 3.892 0.694 1.270 -0.935
C4 -0.147 -1.598 1.813 -0.567 1.808 -0.875
C5 3.433 -1.543 -3.155 -0.998 2.982 -1.672
F6 -1.051 2.114 2.078 -1.253 4.050 -1.001
F7 -0.707 -0.308 0.024 -2.051 2.718 -2.473
C8 -1.736 0.337 0.582 0.199 -0.517 0.819
C9 2.664 0.820 3.169 0.496 -1.852 1.536
C10 0.446 -0.673 -4.087 -0.926 -2.306 1.475
C11 -2.233 2.579 0.810 -1.025 -1.339 0.244
H12 -0.246 -0.801 0.542 2.799 -1.172 0.318
H13 -0.735 -0.770 0.355 3.082 0.126 -0.909
H14 3.884 2.306 -3.896 1.314 1.634 -1.578
H15 1.038 0.611 -0.926 -1.335 1.379 -0.158
H16 -0.872 -0.278 0.440 -0.130 3.242 -2.358
H17 0.865 -1.199 -0.935 -0.255 0.252 1.556
H18 -0.504 0.340 -0.019 1.199 -2.512 1.001
H19 -0.423 -0.335 -1.458 0.928 -1.717 2.597
H20 -0.240 0.438 0.882 -1.071 -3.347 1.135
H21 -1.094 0.227 1.993 -1.585 -1.921 2.167
H22 1.437 -0.985 0.606 -2.006 -0.749 0.041
H23 0.738 -1.044 -1.598 -0.802 -1.780 -0.668

CC#CC[C@H](CO)SC

Energy above the relaxed shape: 0.277 eV

atom Fx Fy Fz x y z
C1 -0.202 0.250 -0.208 -4.069 -0.309 0.576
C2 1.491 0.407 0.159 -2.663 -0.186 0.865
C3 0.847 0.019 -0.166 -1.481 -0.036 1.095
C4 -2.108 -0.509 2.131 0.016 0.089 1.307
C5 0.042 0.883 -2.063 0.767 0.309 0.065
C6 0.273 0.865 0.149 0.634 -0.889 -0.894
O7 1.248 -0.678 0.591 1.214 -2.026 -0.360
S8 -0.329 -0.504 0.481 2.514 0.691 0.471
C9 -2.156 0.564 -0.199 3.126 1.278 -1.104
H10 0.075 -0.423 -0.110 -4.474 0.652 0.228
H11 -0.430 -0.282 0.179 -4.574 -0.552 1.495
H12 -0.330 0.214 0.099 -4.203 -1.101 -0.165
H13 0.136 0.133 -0.292 0.323 -0.824 1.837
H14 -0.021 0.009 -0.139 0.186 0.902 2.020
H15 0.489 -0.608 0.210 0.325 1.212 -0.430
H16 -0.395 0.132 -0.026 -0.405 -1.127 -1.056
H17 0.064 0.116 -0.368 1.084 -0.633 -1.846
H18 -0.735 -0.261 -0.173 2.122 -1.775 -0.086
H19 0.621 -0.586 -0.100 2.478 2.140 -1.385
H20 1.299 0.372 0.112 4.107 1.613 -0.941
H21 0.118 -0.113 -0.266 3.082 0.506 -1.855

COP(=O)(OC)Oc1cccc(C[N+](=O)[O-])c1

Energy above the relaxed shape: 6.995 eV

atom Fx Fy Fz x y z
C1 -4.028 2.177 0.455 1.712 3.454 -1.085
O2 0.460 -3.757 2.219 1.698 2.413 -0.210
P3 -3.972 -3.068 -12.619 0.610 1.967 0.939
O4 3.398 -0.766 2.905 -0.791 2.201 0.312
O5 0.238 4.389 7.772 1.157 2.675 2.032
C6 7.355 -5.478 2.184 0.105 2.880 3.139
O7 -0.849 -0.236 -1.404 1.016 0.431 1.217
C8 1.179 -1.096 -0.063 0.631 -0.596 0.285
C9 5.346 16.175 11.779 1.686 -1.551 -0.167
C10 0.273 -15.038 -9.729 1.420 -2.497 -0.802
C11 1.874 -3.736 -1.258 0.149 -2.789 -1.337
C12 -6.144 3.534 -1.810 -0.811 -2.045 -0.895
C13 3.128 -1.298 3.372 -2.341 -2.129 -1.536
N14 5.151 -8.765 -10.796 -2.922 -3.065 -0.494
O15 0.134 4.238 0.920 -2.742 -4.402 -0.835
O16 -6.058 4.048 8.778 -3.576 -2.777 0.332
C17 1.690 0.940 1.051 -0.648 -0.868 -0.136
H18 0.210 0.225 -0.651 1.916 4.349 -0.481
H19 0.591 -0.465 -0.423 2.387 3.353 -1.898
H20 1.891 0.257 -0.043 0.608 3.545 -1.444
H21 -0.114 1.425 -0.757 0.120 1.855 3.677
H22 -5.657 1.915 -2.391 -0.802 2.986 2.854
H23 0.020 2.099 1.317 0.691 3.459 3.758
H24 -3.115 -1.469 -1.506 2.803 -1.182 0.295
H25 -2.100 1.757 0.459 2.305 -3.266 -1.074
H26 0.320 1.325 0.935 -0.037 -3.693 -1.995
H27 -0.308 0.813 -0.598 -2.848 -1.219 -1.328
H28 -0.247 0.097 -0.126 -2.359 -2.615 -2.495
H29 -0.665 -0.242 0.031 -1.377 -0.105 0.065